A relaxed molecule, computed positions (Å). Atoms in the order of the SMILES, hydrogens last

| atom | x (Å) | y (Å) | z (Å) |
| --- | --- | --- | --- |
| C1 | -1.564 | 1.554 | 0.003 |
| P2 | -2.279 | 0.014 | 0.698 |
| C3 | -2.176 | -1.067 | -0.777 |
| C4 | -0.821 | -0.624 | 1.638 |
| O5 | 0.409 | -0.681 | 0.906 |
| C6 | 1.285 | 0.324 | 1.122 |
| C7 | 2.356 | 0.477 | 0.343 |
| C8 | 2.606 | -0.430 | -0.834 |
| C9 | 1.647 | -0.186 | -1.916 |
| N10 | 0.869 | 0.017 | -2.748 |
| H11 | -1.383 | 2.275 | 0.800 |
| H12 | -0.640 | 1.371 | -0.545 |
| H13 | -2.290 | 1.991 | -0.681 |
| H14 | -2.402 | -2.095 | -0.492 |
| H15 | -1.197 | -1.023 | -1.250 |
| H16 | -2.929 | -0.747 | -1.496 |
| H17 | -1.044 | -1.645 | 1.944 |
| H18 | -0.687 | -0.025 | 2.542 |
| H19 | 1.077 | 0.978 | 1.960 |
| H20 | 3.040 | 1.283 | 0.551 |
| H21 | 2.511 | -1.476 | -0.542 |
| H22 | 3.610 | -0.285 | -1.229 |

SMILES: CP(C)CO/C=C\CC#N